# Conformers of O=C(Oc1cnccc1C(=O)Nc1nnon1)c1cnsn1, calculated (gas phase, atoms numbered as in the SMILES, hydrogens last, machine-learned potential, ±0.4 kJ/mol)

| conformer | shape | energy above the lowest (kJ/mol) |
| --- | --- | --- |
| 1 | O1-C2-O3-C4 -11°; C2-O3-C4-C5 51°; C8-C9-C10-O11 -9°; C9-C10-N12-C13 -179°; C10-N12-C13-N14 179° | 0.00 |
| 2 | O1-C2-O3-C4 14°; C2-O3-C4-C5 -55°; C8-C9-C10-O11 14°; C9-C10-N12-C13 178°; C10-N12-C13-N14 -45° | 4.11 |
| 3 | O1-C2-O3-C4 9°; C2-O3-C4-C5 96°; C8-C9-C10-O11 49°; C9-C10-N12-C13 -179°; C10-N12-C13-N14 178°; hydrogen bond N12-H···O1 2.01 Å | 11.24 |
| 4 | O1-C2-O3-C4 -10°; C2-O3-C4-C5 97°; C8-C9-C10-O11 -143°; C9-C10-N12-C13 179°; C10-N12-C13-N14 -172° | 17.20 |